A relaxed molecule, computed positions (Å). Atoms in the order of the SMILES, hydrogens last

atom x y z
N1 -0.165 -1.618 1.627
N2 0.068 -0.673 1.028
C3 0.311 0.385 0.309
N4 -0.158 0.479 -1.020
H5 0.876 1.165 0.788
H6 0.234 -0.215 -1.638
H7 -1.164 0.477 -1.096

Bonds of each atom but hydrogen, with their lengths:
N1: N2 1.143
N2: N1 1.143, C3 1.302
C3: N2 1.302, N4 1.412, H5 1.076
N4: C3 1.412, H6 1.009, H7 1.009

Double bonds: N1=N2, N2=C3

SMILES: [N-]=[N+]=CN